**Calculated bonds broken and formed (gas phase, 298.15 K, bond dissociation enthalpies in kJ/mol, from a machine-learned potential, ±2 kJ/mol)**

C[Si](C)(C)CC(=N)O + N → C[Si](C)(C)CN + N=CO
Broken: C-C in C[Si](C)(C)CC(=N)O 400, N-H in N 449
Formed: C-N in C[Si](C)(C)CN 335, C-H in N=CO 428
ΔH = 849 - 763 = 86 kJ/mol